## Isomers (calculated, gas phase, 298.15 K)

### C20H28N2O2 (±1.4 kJ/mol)

| isomer | ΔH relative to the lowest isomer listed (kJ/mol) |
| --- | --- |
| CCO[C@H](C)c1ccc(C#N)c(NC[C@H]2C[C@@H]3CCCO[C@@H]3C2)c1 | 0 |
| CCO[C@H](C)c1ccc(C#N)c(NC[C@@H]2C[C@H]3CCCO[C@@H]3C2)c1 | 1 |
| CCO[C@H](C)c1ccc(C#N)c(NC[C@H]2C[C@@H]3CCCO[C@H]3C2)c1 | 6 |
| CCO[C@H](C)c1ccc(C#N)c(NC[C@H]2C[C@H]3CCCO[C@@H]3C2)c1 | 10 |

### C12H14O4 (±3 kJ/mol)

| isomer | ΔH relative to the lowest isomer listed (kJ/mol) |
| --- | --- |
| CC(=O)OC(Cc1ccccc1)OC(C)=O | 0 |
| COC(=O)[C@H](Cc1ccccc1)OC(C)=O | 34 |
| CC(=O)O[C@H](COc1ccccc1)C(C)=O | 98 |
| C=C[C@H](CC(=O)O)OC/C=C/c1ccco1 | 242 |
| C=C[C@H](OC/C=C/C(=O)OC)c1ccco1 | 304 |

### C6H7NO2 (±0.8 kJ/mol)

| isomer | ΔH relative to the lowest isomer listed (kJ/mol) |
| --- | --- |
| N#CCC(=O)/C=C/CO | 0 |
| N#CCC(=O)/C=C\CO | 6 |

### C4H6BrFO (±0.7 kJ/mol)

| isomer | ΔH relative to the lowest isomer listed (kJ/mol) |
| --- | --- |
| O[C@H](Br)/C=C/CF | 0 |
| O[C@H](Br)/C=C\CF | 7 |

### C9H12O2 (±0.9 kJ/mol)

| isomer | ΔH relative to the lowest isomer listed (kJ/mol) |
| --- | --- |
| CC(=O)C[C@H]1C[C@@H]1/C=C/C=O | 0 |
| CC(=O)C[C@H]1C[C@H]1/C=C/C=O | 3 |
| CC(=O)C[C@H]1C[C@@H]1/C=C\C=O | 10 |
| CC(=O)C[C@H]1C[C@H]1/C=C\C=O | 14 |

### C11H13NO (±1 kJ/mol)

| isomer | ΔH relative to the lowest isomer listed (kJ/mol) |
| --- | --- |
| C/C=N/C(=O)Cc1ccc(C)cc1 | 0 |
| C/C=N\C(=O)Cc1ccc(C)cc1 | 1 |

### C14H17N3O2S (±1.3 kJ/mol)

| isomer | ΔH relative to the lowest isomer listed (kJ/mol) |
| --- | --- |
| C=Cc1nccc(NC(=O)[C@]23CC[C@H]2COCSC3)n1 | 0 |
| C=Cc1nccc(NC(=O)[C@]23CC[C@@H]2COCSC3)n1 | 14 |

### C11H20N6O4 (±4 kJ/mol)

| isomer | ΔH relative to the lowest isomer listed (kJ/mol) |
| --- | --- |
| C[C@H](CC[C@@H]1OCOC[C@H]1N(C)N)n1nnc(C(=O)O)n1 | 0 |
| COCNc1ccnnc1N[C@H]([C@@H](CO)N(C)C)[N+](=O)[O-] | 219 |